Bonds broken and formed, calculated (gas phase, 298.15 K, bond dissociation enthalpies in kJ/mol, from a machine-learned potential, ±2 kJ/mol):

C=Cc1ccc(C(=O)OC)cn1 + Cl -> COC(=O)c1ccc(Cl)nc1 + C=C
Broken: C-C in C=Cc1ccc(C(=O)OC)cn1 473.2, Cl-H in Cl 431.1
Formed: C-Cl in COC(=O)c1ccc(Cl)nc1 389.0, C-H in C=C 462.1
ΔH = 904.3 - 851.1 = 53.2 kJ/mol